## Computed torsional profiles (gas phase, the rest relaxed at each angle, atoms numbered as in the SMILES, hydrogens last, ±0.1 kcal/mol)

### N[C@@H]1NC(=O)NC1=O

H9-N1-C2-N3 angle (degrees)  torsional energy (kcal/mol)
0                            4.2
30                           2.7
60                           2.3
90                           3.7
120                          3.7
150                          1.2
180                          0.0
210                          0.6
240                          1.7
270                          1.7
300                          2.8
330                          4.1

### CBc1ccncc1

C1-B2-C3-C4 angle (degrees)  torsional energy (kcal/mol)
0                            0.0
30                           0.3
60                           2.6
90                           4.7
120                          2.5
150                          0.2
180                          0.0
210                          0.2
240                          2.5
270                          4.7
300                          2.6
330                          0.3

### CC(=O)Cc1cc[nH]c(=O)c1

C1-C2-C4-C5 angle (degrees)  torsional energy (kcal/mol)
0                            1.7
30                           0.9
60                           0.2
90                           0.0
120                          0.9
150                          1.1
180                          1.0
210                          1.1
240                          0.9
270                          0.0
300                          0.2
330                          0.9

### O=C=CC=O

C2-C3-C4-O5 angle (degrees)  torsional energy (kcal/mol)
0                            0.3
30                           2.0
60                           6.5
90                           11.4
120                          6.6
150                          1.8
180                          0.0
210                          1.8
240                          6.6
270                          11.4
300                          6.5
330                          2.0

### N#CCc1ccc(F)cc1

C2-C3-C4-C5 angle (degrees)  torsional energy (kcal/mol)
0                            0.0
30                           0.1
60                           0.4
90                           0.6
120                          0.4
150                          0.1
180                          0.0
210                          0.1
240                          0.4
270                          0.6
300                          0.4
330                          0.1